**Bonds broken and formed, calculated (isolated molecules, 298.15 K, bond dissociation enthalpies in kJ/mol, from a machine-learned potential, ±2 kJ/mol)**

CC(C)COC(=N)Cc1ccc(C(F)(F)F)cc1 + CCl → C + CC(C)(Cl)COC(=N)Cc1ccc(C(F)(F)F)cc1: ΔH -35.5 kJ/mol
  broken: H-C in CC(C)COC(=N)Cc1ccc(C(F)(F)F)cc1 408.5, C-Cl in CCl 349.7
  formed: H-C in C 438.0, C-Cl in CC(C)(Cl)COC(=N)Cc1ccc(C(F)(F)F)cc1 355.7

CCC(=N)OC + C → CCCC(=N)OC + [H][H]: ΔH 51.3 kJ/mol
  broken: C-H in CCC(=N)OC 423.2, C-H in C 438.0
  formed: C-C in CCCC(=N)OC 374.5, H-H in [H][H] 435.4

CCC(=N)OCC#N + Cl → CCl + CC(=N)OCC#N: ΔH 28.6 kJ/mol
  broken: C-C in CCC(=N)OCC#N 350.7, Cl-H in Cl 431.1
  formed: C-Cl in CCl 349.7, C-H in CC(=N)OCC#N 403.5

CCCC(=N)OCS + C → CCCC(=N)OCSC + [H][H]: ΔH 64.6 kJ/mol
  broken: S-H in CCCC(=N)OCS 366.8, C-H in C 438.0
  formed: S-C in CCCC(=N)OCSC 304.8, H-H in [H][H] 435.4

CCCOC(=N)CCC + Br → CCCOC(=N)CBr + CC: ΔH 24.7 kJ/mol
  broken: C-C in CCCOC(=N)CCC 347.1, Br-H in Br 364.7
  formed: C-Br in CCCOC(=N)CBr 264.3, C-H in CC 422.8